# Computed electron affinities of radicals (isolated molecules, 298.15 K, from a machine-learned potential, ±0.02 eV)

| radical | anion | electron affinity (eV) |
| --- | --- | --- |
| [CH2]C(=O)CC(=O)CCl | [CH2-]C(=O)CC(=O)CCl | 2.489 |
| CC(=O)[CH]C(=O)CCl | CC(=O)[CH-]C(=O)CCl | 3.146 |
| CC(=O)CC(=O)[CH]Cl | CC(=O)CC(=O)[CH-]Cl | 2.450 |
| [O]CN1CCOC(F)C1 | [O-]CN1CCOC(F)C1 | 2.389 |
| [O]CCC(O)CC1CC1 | [O-]CCC(O)CC1CC1 | 2.592 |
| [O]C(CCO)CC1CC1 | [O-]C(CCO)CC1CC1 | 2.712 |
| [C]#CCC#CCN | [C-]#CCC#CCN | 3.094 |
| C#CCC#CC[NH] | C#CCC#CC[NH-] | 1.012 |
| O=C([CH]CO)CC1CC1 | O=C([CH-]CO)CC1CC1 | 2.216 |
| [O]CCC(=O)CC1CC1 | O=C(CC[O-])CC1CC1 | 2.426 |
| O=C([CH]C1CC1)CCO | O=C([CH-]C1CC1)CCO | 2.032 |
| [NH]CC=CC(N)C=O | [NH-]CC=CC(N)C=O | 1.420 |
| NCC=C[C](N)C=O | NCC=C[C-](N)C=O | 1.573 |
| [NH]C(C=O)C=CCN | [NH-]C(C=O)C=CCN | 1.703 |
| N#Cc1ccccc1[S] | N#Cc1ccccc1[S-] | 2.945 |
| CCC1CC[C]1C=O | CCC1CC[C-]1C=O | 1.642 |
| [NH]c1ncc(S)cn1 | [NH-]c1ncc(S)cn1 | 2.662 |
| Nc1ncc([S])cn1 | Nc1ncc([S-])cn1 | 2.440 |
| [C]#CN(C(=O)O)C(F)F | [C-]#CN(C(=O)O)C(F)F | 3.803 |
| C#CN(C([O])=O)C(F)F | C#CN(C(=O)[O-])C(F)F | 4.478 |